Calculated isomers (gas phase, 298.15 K, from a machine-learned potential, ±0.3 kcal/mol):

C9H10O:

isomer: enthalpy above the lowest of these (kcal/mol)
OC[C@@H]1C=CC2=CC=C[C@H]21: 0.9
OC[C@@H]1C=CC2=CC=C[C@@H]21: 0.0

C13H16BFO2:

C=C[C@@H](C[C@H](C=C)c1ccc(F)cc1)B(O)O: 0.7
C=C[C@H](C[C@H](C=C)B(O)O)c1ccc(F)cc1: 0.0

C11H14O3Si:

COc1ccc([C@@H]2COC(=O)[C@@H]2[SiH3])cc1: 0.3
COc1ccc([C@@H]2COC(=O)[C@H]2[SiH3])cc1: 0.0

C5H7N3O:

N#CC[N@@]1C[C@H]1C(N)=O: 2.1
N#CC[N@@]1C[C@@H]1C(N)=O: 0.0

C12H7BCl2N4O3:

OB(O)c1c(Cl)c(Cl)cc2nc(/N=N\c3cccnc3)oc12: 11.2
OB(O)c1c(Cl)c(Cl)cc2nc(/N=N/c3cccnc3)oc12: 0.0

C12H14O3:

O=C(OO)[C@@H]1CCC[C@@H]1c1ccccc1: 0.9
O=C(OO)[C@@H]1CCC[C@H]1c1ccccc1: 0.0

C7H11N:

C#CC/C(CC)=N\C: 36.9
C#CCC/C(C)=N/C: 34.5
CC#CC/C(C)=N/C: 32.0
N#CCCC1CCC1: 5.2
C=CCCCCC#N: 1.5
C=CCC[C@@H](C)C#N: 0.0

C8H14N8O2:

NC(=O)[C@@H]1CC[C@H](NC(=O)Nc2nn[nH]n2)CN1: 0.9
NC(=O)[C@@H]1CC[C@@H](NC(=O)Nc2nn[nH]n2)CN1: 0.0